## Computed bond dissociation enthalpy by substituent (isolated molecules, 298.15 K, from a machine-learned potential, ±1.9 kJ/mol)

substituent: molecule | product | bond dissociation enthalpy (kJ/mol)
- cyano: CCCC(C)CC#N | C[CH]CCC + [CH2]C#N | 345.8
- methoxycarbonyl: CCCC(C)CC(=O)OC | C[CH]CCC + [CH2]C(=O)OC | 353.2
- methoxy: CCCC(C)COC | C[CH]CCC + [CH2]OC | 354.9
- tert-butyl: CCCC(C)CC(C)(C)C | C[CH]CCC + [CH2]C(C)(C)C | 356.6
- benzyl: CCCC(C)CCc1ccccc1 | C[CH]CCC + [CH2]Cc1ccccc1 | 366.7
- bromo: CCCC(C)CBr | C[CH]CCC + [CH2]Br | 371.8
- nitro: CCCC(C)C[N+](=O)[O-] | C[CH]CCC + [CH2][N+](=O)[O-] | 374.4
- methylsulfonyl: CCCC(C)CS(C)(=O)=O | C[CH]CCC + [CH2]S(C)(=O)=O | 378.4